Calculated reaction energies (gas phase, 298.15 K, ±3 kJ/mol)

{"reaction": "CC(=O)NC1CCCCCCC1 + ClCl -> CC(=O)NC1CCCCCCC1Cl + Cl", "type": "chlorination of a saturated carbon", "reaction_enthalpy_kj_per_mol": -138.0, "gibbs_energy_of_reaction_kj_per_mol": -133.5, "log10_k": 23.4}
{"reaction": "CC(=O)NC1CCCCCNC1 + ClCl -> CC(=O)NC1CCC(Cl)CCNC1 + Cl", "type": "chlorination of a saturated carbon", "reaction_enthalpy_kj_per_mol": -139.8, "gibbs_energy_of_reaction_kj_per_mol": -136.2, "log10_k": 23.9}
{"reaction": "CC(=O)NC1CCCCCSC1(C)C#Cc1c[nH]c(C(F)F)n1 + C -> CC(=O)NC1CCCCCSC1(C)C#Cc1c[nH]c(C)n1 + FCF", "type": "exchange of groups with methane", "reaction_enthalpy_kj_per_mol": 11.5, "gibbs_energy_of_reaction_kj_per_mol": -1.7, "log10_k": 0.3}
{"reaction": "CC(=O)NC1CCCCNCC1 + O -> CC(=O)O + NC1CCCCNCC1", "type": "hydrolysis of the C(=O)-N bond", "reaction_enthalpy_kj_per_mol": 32.8, "gibbs_energy_of_reaction_kj_per_mol": 25.8, "log10_k": -4.5}
{"reaction": "CC(=O)NC1CCCCOC1 + ClCl -> CC(=O)NC1CCC(Cl)COC1 + Cl", "type": "chlorination of a saturated carbon", "reaction_enthalpy_kj_per_mol": -131.1, "gibbs_energy_of_reaction_kj_per_mol": -128.3, "log10_k": 22.5}
{"reaction": "CC(=O)NC1CCCNC(C=NOC(F)F)C1 + O -> CC(=O)O + NC1CCCNC(C=NOC(F)F)C1", "type": "hydrolysis of the C(=O)-N bond", "reaction_enthalpy_kj_per_mol": 30.0, "gibbs_energy_of_reaction_kj_per_mol": 22.6, "log10_k": -4.0}
{"reaction": "CC(=O)NC1CCCOC1C#N + ClCl -> CC(=O)NC1CCC(Cl)OC1C#N + Cl", "type": "chlorination of a saturated carbon", "reaction_enthalpy_kj_per_mol": -127.4, "gibbs_energy_of_reaction_kj_per_mol": -124.6, "log10_k": 21.8}
{"reaction": "CC(=O)NC1CCCS1 + ClCl -> CC(=O)NC1CCC(Cl)S1 + Cl", "type": "chlorination of a saturated carbon", "reaction_enthalpy_kj_per_mol": -120.8, "gibbs_energy_of_reaction_kj_per_mol": -117.4, "log10_k": 20.6}